Vibrations of CC[C@H]1CCC[C@@H](/N=C(/Cl)[C@]2(COC3CCCCC3)CCO2)C1, C19H32ClNO2, calculated (isolated molecules, harmonic)

Vibrational wavenumbers, cm⁻¹: 24, 37, 40, 46, 62, 65, 75, 91, 101, 114, 135, 160, 166, 190, 212, 226, 233, 235, 246, 281, 298, 303, 338, 361, 368, 386, 416, 433, 436, 449, 460, 465, 470, 490, 522, 547, 564, 622, 687, 768, 776, 801, 804, 808, 853, 857, 862, 887, 892, 903, 908, 911, 934, 944, 949, 958, 962, 975, 984, 998, 1019, 1032, 1047, 1048, 1060, 1067, 1070, 1071, 1092, 1094, 1095, 1124, 1126, 1134, 1142, 1166, 1183, 1184, 1189, 1209, 1215, 1228, 1238, 1250, 1264, 1267, 1282, 1285, 1289, 1292, 1303, 1319, 1320, 1333, 1341, 1350, 1356, 1361, 1372, 1374, 1380, 1382, 1386, 1386, 1391, 1394, 1400, 1404, 1415, 1418, 1424, 1484, 1486, 1487, 1492, 1493, 1494, 1496, 1496, 1500, 1502, 1506, 1509, 1512, 1516, 1537, 1710, 2979, 3002, 3009, 3014, 3016, 3020, 3020, 3022, 3024, 3025, 3031, 3032, 3034, 3034, 3055, 3055, 3057, 3066, 3071, 3072, 3077, 3079, 3079, 3083, 3085, 3091, 3098, 3106, 3106, 3116, 3119, 3171
Zero-point energy: 13.373 eV
Entropy at 298.15 K (vibrations below 60 cm^-1 counted as 60): 676.4 J/(mol K)
Rotational constants (GHz): 0.250, 0.208, 0.138